Calculated positions (nm), a relaxed molecule. Atoms in the order of the SMILES, hydrogens last

N#CNC(=O)NCN:

atom	x (nm)	y (nm)	z (nm)
N1	-0.0340	-0.0284	0.3473
C2	-0.0666	0.0384	0.2580
N3	-0.0980	0.1102	0.1501
C4	-0.0430	0.0878	0.0222
O5	-0.0799	0.1557	-0.0713
N6	0.0492	-0.0101	0.0158
C7	0.1057	-0.0462	-0.1144
N8	0.0166	-0.1107	-0.2068
H9	-0.1684	0.1819	0.1553
H10	0.0671	-0.0674	0.0964
H11	0.1422	0.0451	-0.1605
H12	0.1905	-0.1111	-0.0940
H13	-0.0216	-0.1960	-0.1685
H14	-0.0599	-0.0489	-0.2299